**Computed tautomeric equilibria (isolated molecules, 298.15 K, ±1.4 to 3 kJ/mol)**

tautomer A,tautomer B,ΔH (A to B) (kJ/mol),ΔG (A to B) (kJ/mol)
CS(=O)(=O)CNS(=O)(=O)c1cccc(C(N)=O)c1,CS(=O)(=O)CNS(=O)(=O)c1cccc(C(=N)O)c1,58.0,54.9
C#Cc1ccc2nc(C(=O)O)[nH]c2c1,C#Cc1ccc2c(c1)=NC(C(=O)O)N=2,156.1,153.8
C#Cc1ccc2nc(C(=O)O)[nH]c2c1,C#Cc1ccc2c(c1)=NC(=C(O)O)N=2,113.1,113.7
C#Cc1ccc2nc(C(=O)O)[nH]c2c1,C#Cc1ccc2[nH]c(C(=O)O)nc2c1,0.5,0.5
Nc1cnc(O)nc1,Nc1cnc(=O)[nH]c1,22.2,20.3
CS(=O)C1CCC([SiH3])C1=O,CS(=O)C1=C(O)C([SiH3])CC1,24.3,24.7
CS(=O)C1CCC([SiH3])C1=O,CS(=O)C1CCC([SiH3])=C1O,20.6,19.5
CP(C)C1CC1=O,CP(C)C1=C(O)C1,80.6,79.1
CP(C)C1CC1=O,CP(C)C1C=C1O,102.1,101.4
O=Cc1ccc(C2CC2)cc1,OC=c1ccc(=C2CC2)cc1,154.9,152.6
O=Cc1ccc(C2CC2)cc1,O=CC1C=CC(=C2CC2)C=C1,169.6,165.3
O=C(O)CCN=CO,O=CNCCC(=O)O,-52.1,-52.4
O=C(O)CCN=CO,O=CNCC=C(O)O,30.1,34.2
OC(Nc1ccc(Cl)nc1S)C1CCCC1,OC(Nc1ccc(Cl)[nH]c1=S)C1CCCC1,-6.2,-1.1
OC(Nc1ccc(Cl)nc1S)C1CCCC1,OC(NC1C=CC(Cl)=NC1=S)C1CCCC1,137.6,140.9